Computed positions (Å), relaxed molecules. Atoms in the order of the SMILES, hydrogens last

| atom | x (Å) | y (Å) | z (Å) |
| --- | --- | --- | --- |
| C1 | 4.120 | -0.122 | -0.056 |
| C2 | 2.712 | 0.387 | -0.015 |
| O3 | 1.796 | -0.037 | -0.671 |
| O4 | 2.587 | 1.396 | 0.873 |
| C5 | 1.262 | 1.876 | 1.058 |
| O6 | 0.571 | 1.006 | 1.885 |
| Si7 | -1.030 | 0.614 | 1.662 |
| Si8 | -1.624 | -0.514 | -0.303 |
| C9 | -1.326 | 0.519 | -1.835 |
| C10 | -3.473 | -0.787 | -0.105 |
| C11 | -0.772 | -2.170 | -0.444 |
| H12 | 4.308 | -0.691 | 0.852 |
| H13 | 4.822 | 0.707 | -0.081 |
| H14 | 4.247 | -0.764 | -0.920 |
| H15 | 0.785 | 1.985 | 0.081 |
| H16 | 1.388 | 2.842 | 1.541 |
| H17 | -1.833 | 1.864 | 1.751 |
| H18 | -1.353 | -0.206 | 2.848 |
| H19 | -1.734 | 0.011 | -2.711 |
| H20 | -0.260 | 0.671 | -1.997 |
| H21 | -1.813 | 1.493 | -1.760 |
| H22 | -3.699 | -1.368 | 0.790 |
| H23 | -4.013 | 0.159 | -0.036 |
| H24 | -3.866 | -1.333 | -0.965 |
| H25 | 0.301 | -2.043 | -0.573 |
| H26 | -0.946 | -2.782 | 0.442 |
| H27 | -1.159 | -2.714 | -1.308 |

Bonds of each atom but hydrogen, with their lengths:
C1: C2 1.498, H12 1.088, H13 1.087, H14 1.084
C2: C1 1.498, O3 1.204, O4 1.350
O3: C2 1.204
O4: C2 1.350, C5 1.421
C5: O4 1.421, O6 1.385, H15 1.093, H16 1.087
O6: C5 1.385, Si7 1.663
Si7: O6 1.663, Si8 2.342, H17 1.488, H18 1.478
Si8: Si7 2.342, C9 1.872, C10 1.880, C11 1.868
C9: Si8 1.872, H19 1.092, H20 1.089, H21 1.092
C10: Si8 1.880, H22 1.091, H23 1.091, H24 1.092
C11: Si8 1.868, H25 1.088, H26 1.091, H27 1.092

Double bond: C2=O3

SMILES: CC(=O)OCO[SiH2][Si](C)(C)C

| atom | x (Å) | y (Å) | z (Å) |
| --- | --- | --- | --- |
| C1 | 0.031 | -3.981 | -1.219 |
| O2 | 0.608 | -2.845 | -1.813 |
| C3 | -0.169 | -1.679 | -1.658 |
| C4 | -0.265 | -1.158 | -0.245 |
| O5 | 1.041 | -0.826 | 0.204 |
| C6 | 1.050 | -0.304 | 1.493 |
| O7 | 0.395 | 0.931 | 1.598 |
| C8 | 1.035 | 1.952 | 0.850 |
| C9 | 0.139 | 3.164 | 0.891 |
| C10 | -1.132 | 2.945 | 0.114 |
| O11 | -1.284 | 2.150 | -0.777 |
| O12 | -2.107 | 3.786 | 0.511 |
| H13 | 0.622 | -4.838 | -1.530 |
| H14 | -1.003 | -4.120 | -1.553 |
| H15 | 0.043 | -3.927 | -0.127 |
| H16 | 0.300 | -0.921 | -2.281 |
| H17 | -1.188 | -1.852 | -2.027 |
| H18 | -0.703 | -1.900 | 0.433 |
| H19 | -0.905 | -0.274 | -0.248 |
| H20 | 0.529 | -0.963 | 2.192 |
| H21 | 2.104 | -0.206 | 1.764 |
| H22 | 1.188 | 1.627 | -0.179 |
| H23 | 2.008 | 2.184 | 1.296 |
| H24 | 0.643 | 4.023 | 0.445 |
| H25 | -0.111 | 3.431 | 1.916 |
| H26 | -2.868 | 3.602 | -0.054 |

Bonds of each atom but hydrogen, with their lengths:
C1: O2 1.406, H13 1.086, H14 1.095, H15 1.093
O2: C1 1.406, C3 1.410
C3: O2 1.410, C4 1.509, H16 1.087, H17 1.097
C4: C3 1.509, O5 1.420, H18 1.096, H19 1.091
O5: C4 1.420, C6 1.391
C6: O5 1.391, O7 1.402, H20 1.093, H21 1.093
O7: C6 1.402, C8 1.418
C8: O7 1.418, C9 1.508, H22 1.090, H23 1.095
C9: C8 1.508, C10 1.506, H24 1.091, H25 1.088
C10: C9 1.506, O11 1.204, O12 1.347
O11: C10 1.204
O12: C10 1.347, H26 0.966

Double bond: C10=O11

SMILES: COCCOCOCCC(=O)O

| atom | x (Å) | y (Å) | z (Å) |
| --- | --- | --- | --- |
| Cl1 | 1.146 | -1.252 | 3.388 |
| C2 | 0.658 | 0.396 | 2.843 |
| C3 | 1.893 | 1.220 | 2.514 |
| C4 | 2.304 | 0.761 | 1.104 |
| C5 | 1.058 | 0.074 | 0.489 |
| C6 | 0.716 | 0.580 | -0.912 |
| C7 | -0.489 | -0.110 | -1.490 |
| C8 | -0.393 | -1.428 | -1.942 |
| C9 | -1.505 | -2.097 | -2.435 |
| C10 | -2.740 | -1.456 | -2.486 |
| C11 | -2.848 | -0.142 | -2.044 |
| C12 | -1.729 | 0.523 | -1.551 |
| C13 | -0.064 | 0.304 | 1.511 |
| H14 | 0.056 | 0.800 | 3.652 |
| H15 | 2.678 | 1.113 | 3.257 |
| H16 | 1.588 | 2.269 | 2.497 |
| H17 | 3.137 | 0.062 | 1.152 |
| H18 | 2.626 | 1.606 | 0.497 |
| H19 | 1.241 | -1.000 | 0.428 |
| H20 | 1.577 | 0.423 | -1.564 |
| H21 | 0.539 | 1.658 | -0.867 |
| H22 | 0.565 | -1.932 | -1.907 |
| H23 | -1.410 | -3.117 | -2.783 |
| H24 | -3.606 | -1.975 | -2.869 |
| H25 | -3.802 | 0.366 | -2.083 |
| H26 | -1.819 | 1.547 | -1.212 |
| H27 | -0.836 | -0.461 | 1.490 |
| H28 | -0.542 | 1.272 | 1.327 |

Bonds of each atom but hydrogen, with their lengths:
Cl1: C2 1.803
C2: Cl1 1.803, C3 1.521, C13 1.518, H14 1.086
C3: C2 1.521, C4 1.539, H15 1.086, H16 1.093
C4: C3 1.539, C5 1.550, H17 1.088, H18 1.089
C5: C4 1.550, C6 1.528, C13 1.535, H19 1.091
C6: C5 1.528, C7 1.504, H20 1.091, H21 1.093
C7: C6 1.504, C8 1.397, C12 1.394
C8: C7 1.397, C9 1.388, H22 1.083
C9: C8 1.388, C10 1.392, H23 1.082
C10: C9 1.392, C11 1.391, H24 1.080
C11: C10 1.391, C12 1.392, H25 1.082
C12: C7 1.394, C11 1.392, H26 1.082
C13: C2 1.518, C5 1.535, H27 1.087, H28 1.095

Aromatic bonds: C7:C8, C7:C12, C8:C9, C9:C10, C10:C11, C11:C12

SMILES: Cl[C@H]1CC[C@H](Cc2ccccc2)C1

| atom | x (Å) | y (Å) | z (Å) |
| --- | --- | --- | --- |
| N1 | -1.348 | -3.524 | 1.317 |
| C2 | -0.006 | -3.308 | 1.856 |
| C3 | 0.507 | -1.941 | 1.485 |
| C4 | 1.122 | -1.130 | 2.432 |
| C5 | 1.612 | 0.125 | 2.073 |
| C6 | 1.484 | 0.574 | 0.768 |
| C7 | 0.870 | -0.229 | -0.197 |
| C8 | 0.725 | 0.267 | -1.616 |
| C9 | -0.127 | 1.507 | -1.710 |
| C10 | -1.456 | 1.498 | -1.292 |
| C11 | -2.206 | 2.659 | -1.392 |
| N12 | -1.731 | 3.817 | -1.867 |
| C13 | -0.457 | 3.820 | -2.261 |
| C14 | 0.374 | 2.705 | -2.202 |
| C15 | 0.385 | -1.476 | 0.173 |
| H16 | -1.657 | -4.467 | 1.511 |
| H17 | -2.004 | -2.899 | 1.765 |
| H18 | 0.646 | -4.067 | 1.419 |
| H19 | 0.057 | -3.421 | 2.944 |
| H20 | 1.218 | -1.475 | 3.453 |
| H21 | 2.084 | 0.752 | 2.816 |
| H22 | 1.850 | 1.556 | 0.493 |
| H23 | 1.710 | 0.479 | -2.037 |
| H24 | 0.281 | -0.522 | -2.223 |
| H25 | -1.899 | 0.598 | -0.888 |
| H26 | -3.242 | 2.668 | -1.077 |
| H27 | -0.080 | 4.760 | -2.642 |
| H28 | 1.399 | 2.778 | -2.542 |
| H29 | -0.108 | -2.105 | -0.557 |

Bonds of each atom but hydrogen, with their lengths:
N1: C2 1.462, H16 1.011, H17 1.011
C2: N1 1.462, C3 1.506, H18 1.092, H19 1.096
C3: C2 1.506, C4 1.390, C15 1.397
C4: C3 1.390, C5 1.394, H20 1.082
C5: C4 1.394, C6 1.386, H21 1.081
C6: C5 1.386, C7 1.398, H22 1.083
C7: C6 1.398, C8 1.510, C15 1.388
C8: C7 1.510, C9 1.507, H23 1.092, H24 1.090
C9: C8 1.507, C10 1.393, C14 1.389
C10: C9 1.393, C11 1.386, H25 1.081
C11: C10 1.386, N12 1.339, H26 1.083
N12: C11 1.339, C13 1.334
C13: N12 1.334, C14 1.392, H27 1.082
C14: C9 1.389, C13 1.392, H28 1.082
C15: C3 1.397, C7 1.388, H29 1.082

Aromatic bonds: C3:C4, C3:C15, C4:C5, C5:C6, C6:C7, C7:C15, C9:C10, C9:C14, C10:C11, C11:N12, N12:C13, C13:C14

SMILES: NCc1cccc(Cc2ccncc2)c1

| atom | x (Å) | y (Å) | z (Å) |
| --- | --- | --- | --- |
| C1 | -3.817 | 1.391 | -2.999 |
| C2 | -2.984 | 0.765 | -1.926 |
| O3 | -2.569 | 1.316 | -0.939 |
| O4 | -2.718 | -0.532 | -2.205 |
| C5 | -1.828 | -1.133 | -1.283 |
| C6 | -0.448 | -0.520 | -1.378 |
| O7 | -0.067 | 0.134 | -2.314 |
| N8 | 0.362 | -0.875 | -0.280 |
| C9 | 0.996 | 0.085 | 0.271 |
| C10 | 1.915 | -0.132 | 1.395 |
| C11 | 2.148 | -1.401 | 1.924 |
| C12 | 3.040 | -1.523 | 2.977 |
| N13 | 3.695 | -0.491 | 3.525 |
| C14 | 3.462 | 0.717 | 3.011 |
| C15 | 2.586 | 0.949 | 1.955 |
| H16 | -4.269 | 2.301 | -2.620 |
| H17 | -4.575 | 0.697 | -3.353 |
| H18 | -3.163 | 1.633 | -3.834 |
| H19 | -2.194 | -1.041 | -0.261 |
| H20 | -1.769 | -2.186 | -1.551 |
| H21 | 0.874 | 1.111 | -0.079 |
| H22 | 1.642 | -2.262 | 1.514 |
| H23 | 3.244 | -2.493 | 3.410 |
| H24 | 4.001 | 1.540 | 3.464 |
| H25 | 2.435 | 1.950 | 1.576 |

Bonds of each atom but hydrogen, with their lengths:
C1: C2 1.496, H16 1.084, H17 1.087, H18 1.088
C2: C1 1.496, O3 1.204, O4 1.353
O3: C2 1.204
O4: C2 1.353, C5 1.415
C5: O4 1.415, C6 1.513, H19 1.089, H20 1.088
C6: C5 1.513, O7 1.204, N8 1.410
O7: C6 1.204
N8: C6 1.410, C9 1.276
C9: N8 1.276, C10 1.468, H21 1.091
C10: C9 1.468, C11 1.394, C15 1.390
C11: C10 1.394, C12 1.385, H22 1.080
C12: C11 1.385, N13 1.340, H23 1.082
N13: C12 1.340, C14 1.333
C14: N13 1.333, C15 1.392, H24 1.083
C15: C10 1.390, C14 1.392, H25 1.081

Double bonds: C2=O3, C6=O7, N8=C9
Aromatic bonds: C10:C11, C10:C15, C11:C12, C12:N13, N13:C14, C14:C15

SMILES: CC(=O)OCC(=O)/N=C/c1ccncc1

| atom | x (Å) | y (Å) | z (Å) |
| --- | --- | --- | --- |
| C1 | 1.578 | 1.151 | -1.297 |
| S2 | 1.779 | -0.077 | -0.008 |
| O3 | 1.468 | -1.399 | -0.601 |
| C4 | 0.389 | 0.397 | 1.066 |
| S5 | -1.291 | 0.196 | 0.478 |
| C6 | -1.474 | -1.540 | 0.265 |
| O7 | -1.404 | 0.832 | -0.801 |
| O8 | -2.127 | 0.623 | 1.561 |
| H9 | 1.684 | 2.142 | -0.860 |
| H10 | 0.609 | 1.033 | -1.773 |
| H11 | 2.390 | 0.964 | -1.996 |
| H12 | 0.484 | -0.195 | 1.975 |
| H13 | 0.481 | 1.454 | 1.318 |
| H14 | -2.472 | -1.675 | -0.143 |
| H15 | -1.391 | -2.021 | 1.235 |
| H16 | -0.703 | -1.884 | -0.419 |

Bonds of each atom but hydrogen, with their lengths:
C1: S2 1.792, H9 1.088, H10 1.086, H11 1.088
S2: C1 1.792, O3 1.482, C4 1.819
O3: S2 1.482
C4: S2 1.819, S5 1.791, H12 1.089, H13 1.091
S5: C4 1.791, C6 1.759, O7 1.433, O8 1.433
C6: S5 1.759, H14 1.087, H15 1.086, H16 1.087
O7: S5 1.433
O8: S5 1.433

Double bonds: S2=O3, S5=O7, S5=O8

SMILES: C[S@](=O)CS(C)(=O)=O